**Calculated reaction thermochemistry (gas phase, 298.15 K, from a machine-learned potential, ±0.02 eV)**

reaction: reaction enthalpy (eV)
CC(=O)OC1CCN1 + O → CC(=O)O + OC1CCN1: 0.078
CC1CCN1 + ClCl → CC1CC(Cl)N1 + Cl: -1.487